**Electron affinities of radicals (computed, gas phase, 298.15 K, machine-learned potential, ±1.7 kJ/mol)**

{"radical": "[C]#CC=NO", "anion": "[C-]#CC=NO", "electron_affinity_kj_per_mol": 338}
{"radical": "C#CC=N[O]", "anion": "C#CC=N[O-]", "electron_affinity_kj_per_mol": 195}